Bond lengths and angles, calculated (isolated molecules, atoms numbered as in the SMILES, hydrogens last)

C#C/C=C\[C@H]1C[C@H]1CC(=O)O

bond,length (Å)
C1#C2,1.208
C2-C3,1.425
C3=C4,1.343
C4-C5,1.467
C5-C6,1.515
C6-C7,1.493
C7-C8,1.501
C8-C9,1.506
C9=O10,1.202
C9-O11,1.351
C7-C5,1.516
C1-H12,1.061
C3-H13,1.081
C4-H14,1.083
C5-H15,1.081
C6-H16,1.082
C6-H17,1.079
C7-H18,1.080
C8-H19,1.089
C8-H20,1.093
O11-H21,0.965

angle,value (degrees)
C1-C2-C3,179.0
C2-C3-C4,123.7
C3-C4-C5,124.6
C4-C5-C6,119.7
C4-C5-C7,121.1
C6-C5-C7,59.0
C5-C6-C7,60.5
C6-C7-C8,120.2
C6-C7-C5,60.5
C8-C7-C5,121.1
C7-C8-C9,111.8
C8-C9-O10,126.1
C8-C9-O11,111.3
O10-C9-O11,122.6

CC/N=C/CC#N

bond,length (Å)
C1-C2,1.519
C2-N3,1.455
N3=C4,1.264
C4-C5,1.506
C5-C6,1.463
C6#N7,1.156
C1-H8,1.089
C1-H9,1.088
C1-H10,1.089
C2-H11,1.090
C2-H12,1.096
C4-H13,1.095
C5-H14,1.091
C5-H15,1.087

angle,value (degrees)
C1-C2-N3,109.8
C2-N3-C4,117.2
N3-C4-C5,120.2
C4-C5-C6,111.5
C5-C6-N7,178.6

Fc1ccc(/C=C\CBr)cc1

bond,length (Å)
F1-C2,1.343
C2:C3,1.383
C3:C4,1.388
C4:C5,1.399
C5-C6,1.471
C6=C7,1.341
C7-C8,1.482
C8-Br9,1.967
C5:C10,1.399
C10:C11,1.390
C11:C2,1.382
C3-H12,1.080
C4-H13,1.082
C6-H14,1.084
C7-H15,1.082
C8-H16,1.084
C8-H17,1.084
C10-H18,1.081
C11-H19,1.080

angle,value (degrees)
F1-C2-C3,118.8
F1-C2-C11,118.9
C3-C2-C11,122.2
C2-C3-C4,118.4
C3-C4-C5,121.3
C4-C5-C6,119.0
C4-C5-C10,118.5
C6-C5-C10,122.5
C5-C6-C7,127.5
C6-C7-C8,125.8
C7-C8-Br9,111.1
C5-C10-C11,120.9
C10-C11-C2,118.7

O=C[C@H](Cc1ccncc1)[C@H]1CO1

bond,length (Å)
O1=C2,1.207
C2-C3,1.513
C3-C4,1.528
C4-C5,1.502
C5:C6,1.391
C6:C7,1.391
C7:N8,1.334
N8:C9,1.336
C9:C10,1.388
C3-C11,1.509
C11-C12,1.459
C12-O13,1.433
C10:C5,1.394
O13-C11,1.428
C2-H14,1.103
C3-H15,1.096
C4-H16,1.091
C4-H17,1.090
C6-H18,1.082
C7-H19,1.083
C9-H20,1.082
C10-H21,1.082
C11-H22,1.087
C12-H23,1.081
C12-H24,1.083

angle,value (degrees)
O1-C2-C3,124.0
C2-C3-C4,112.0
C2-C3-C11,108.6
C4-C3-C11,112.3
C3-C4-C5,111.4
C4-C5-C6,122.1
C4-C5-C10,120.9
C6-C5-C10,117.0
C5-C6-C7,119.4
C6-C7-N8,123.9
C7-N8-C9,116.5
N8-C9-C10,123.8
C9-C10-C5,119.4
C3-C11-C12,121.5

COC(=O)[C@H]1CCN(S)C1

bond,length (Å)
C1-O2,1.433
O2-C3,1.343
C3=O4,1.205
C3-C5,1.506
C5-C6,1.543
C6-C7,1.526
C7-N8,1.463
N8-S9,1.686
N8-C10,1.459
C10-C5,1.542
C1-H11,1.087
C1-H12,1.087
C1-H13,1.084
C5-H14,1.088
C6-H15,1.087
C6-H16,1.087
C7-H17,1.087
C7-H18,1.099
S9-H19,1.355
C10-H20,1.086
C10-H21,1.101

angle,value (degrees)
C1-O2-C3,114.5
O2-C3-O4,123.4
O2-C3-C5,110.6
O4-C3-C5,126.0
C3-C5-C6,113.6
C3-C5-C10,109.8
C6-C5-C10,104.6
C5-C6-C7,104.5
C6-C7-N8,102.6
C7-N8-S9,116.7
C7-N8-C10,104.9
S9-N8-C10,115.9
N8-C10-C5,102.8

C#C[C@]12C[C@@H](P(C)C)CCC[C@H]1CCCCN2

bond,length (Å)
C1#C2,1.208
C2-C3,1.481
C3-C4,1.543
C4-C5,1.532
C5-P6,1.854
P6-C7,1.840
P6-C8,1.839
C5-C9,1.533
C9-C10,1.530
C10-C11,1.531
C11-C12,1.535
C12-C13,1.537
C13-C14,1.529
C14-C15,1.524
C15-C16,1.523
C16-N17,1.464
C12-C3,1.550
N17-C3,1.468
C1-H18,1.062
C4-H19,1.091
C4-H20,1.094
C5-H21,1.094
C7-H22,1.089
C7-H23,1.091
C7-H24,1.090
C8-H25,1.092
C8-H26,1.088
C8-H27,1.090
C9-H28,1.092
C9-H29,1.095
C10-H30,1.091
C10-H31,1.091
C11-H32,1.093
C11-H33,1.092
C12-H34,1.094
C13-H35,1.092
C13-H36,1.092
C14-H37,1.092
C14-H38,1.095
C15-H39,1.092
C15-H40,1.093
C16-H41,1.097
C16-H42,1.090
N17-H43,1.010

angle,value (degrees)
C1-C2-C3,177.4
C2-C3-C4,109.4
C2-C3-C12,107.9
C2-C3-N17,110.3
C4-C3-C12,114.2
C4-C3-N17,105.1
C12-C3-N17,109.9
C3-C4-C5,116.0
C4-C5-P6,109.2
C4-C5-C9,113.4
P6-C5-C9,109.8
C5-P6-C7,99.6
C5-P6-C8,99.9
C7-P6-C8,98.0